## Dissociation curves (calculated, isolated molecules, molecules kept rigid in the shapes that they have in contact, zero with the same shapes far apart, ±0.4 kJ/mol)

### C=NC(=O)CC and CBr, C···Br

distance (Å): energy (kJ/mol)
3.23: -12.6
3.43: -21.1
3.63: -23.0
3.83: -21.9
4.03: -19.5
4.33: -15.4
4.63: -11.8
5.13: -7.5
5.63: -4.8
6.63: -2.2
7.63: -1.2
9.63: -0.5

### O=C1NC[C@@H]1S and CO, O···H

1.55: -19.5
1.75: -38.0
1.95: -42.0
2.15: -39.6
2.35: -34.8
2.65: -26.9
2.95: -20.1
3.45: -12.1
3.95: -7.5
4.95: -3.3
5.95: -1.6
7.95: -0.6